Computed conformers (gas phase, atoms numbered as in the SMILES, hydrogens last, ±0.1 kcal/mol):

**C=C(C)[C@@H](N)CC(N)=O**

conformer,shape,ΔE (kcal/mol)
1,C1-C2-C4-N5 -4°; C2-C4-N5-H16 -55°; C2-C4-C6-C7 -50°; C4-C6-C7-N8 -57°; C6-C7-N8-H20 169°; hydrogen bond N8-H···N5 2.13 Å,0.00
2,C1-C2-C4-N5 116°; C2-C4-N5-H16 62°; C2-C4-C6-C7 162°; C4-C6-C7-N8 35°; C6-C7-N8-H20 178°; hydrogen bond N8-H···N5 2.06 Å,0.38
3,C1-C2-C4-N5 -19°; C2-C4-N5-H16 -54°; C2-C4-C6-C7 173°; C4-C6-C7-N8 174°; C6-C7-N8-H20 -176°; hydrogen bond N5-H···O9 2.30 Å,1.06
4,C1-C2-C4-N5 -108°; C2-C4-N5-H16 55°; C2-C4-C6-C7 164°; C4-C6-C7-N8 40°; C6-C7-N8-H20 -2°; hydrogen bond N8-H···N5 2.04 Å,1.32
5,C1-C2-C4-N5 -133°; C2-C4-N5-H16 -54°; C2-C4-C6-C7 -58°; C4-C6-C7-N8 -44°; C6-C7-N8-H20 174°; hydrogen bond N8-H···N5 2.05 Å,1.83

**O=C(Oc1cnon1)c1cccc2c1CCCCC2**

conformer,shape,ΔE (kcal/mol)
1,O1-C2-O3-C4 2°; C2-O3-C4-C5 9°; O1-C2-C9-C10 -148°,0.00
2,O1-C2-O3-C4 6°; C2-O3-C4-C5 -30°; O1-C2-C9-C10 37°,0.50
3,O1-C2-O3-C4 -1°; C2-O3-C4-C5 -10°; O1-C2-C9-C10 147°,0.68
4,O1-C2-O3-C4 -3°; C2-O3-C4-C5 23°; O1-C2-C9-C10 151°,1.67

**c1cc2nccnc2c(O[C@@H]2CCNCO2)n1**

conformer,shape,ΔE (kcal/mol)
1,C8-C9-O10-C11 -176°; C9-O10-C11-C12 -85°; O10 on C11 axial,0.00
2,C8-C9-O10-C11 -173°; C9-O10-C11-C12 -163°; O10 on C11 equatorial,1.12
3,C8-C9-O10-C11 -178°; C9-O10-C11-C12 -85°; O10 on C11 equatorial,2.23
4,C8-C9-O10-C11 67°; C9-O10-C11-C12 176°; O10 on C11 axial,2.71
5,C8-C9-O10-C11 -168°; C9-O10-C11-C12 -163°; O10 on C11 axial,2.97